## Computed heats of reaction (isolated molecules, 298.15 K, from a machine-learned potential, ±0.9 kcal/mol)

reaction	ΔH (kcal/mol)	ΔG (kcal/mol)	log10 K
CC(=O)OCCc1cccc(N(C)C)c1 + C = CCc1cccc(N(C)C)c1 + COC(C)=O	6.0	3.1	-2.3
CC(=O)OCCc1cccc(N(C)C)c1 + O[N+](=O)[O-] = CC(=O)OCCc1ccc([N+](=O)[O-])c(N(C)C)c1 + O	-24.5	-22.5	16.5
CC(=O)OCCc1cccc(N(C)C)c1 + O[N+](=O)[O-] = CC(=O)OCCc1cc(N(C)C)ccc1[N+](=O)[O-] + O	-31.4	-29.0	21.3
CC(=O)OCCc1cccc(N(C)C)c1 + ClCl = CN(C)c1cccc(CCOC(=O)CCl)c1 + Cl	-23.2	-22.0	16.1